Distorted molecules, calculated positions (Å), displacements from the relaxed shape (Å), forces (eV/Å, ±0.009) and work on the way back, half of force times distance (eV). Atoms in the order of the SMILES, hydrogens last

## COC(=O)/C=C(\O)CCc1ccccc1

{"atoms": ["C", "O", "C", "O", "C", "C", "O", "C", "C", "C", "C", "C", "C", "C", "C", "H", "H", "H", "H", "H", "H", "H", "H", "H", "H", "H", "H", "H", "H"],
 "positions": [[2.633, -0.359, 3.755], [1.818, 0.429, 2.887], [2.028, 0.227, 1.585], [2.892, -0.483, 1.178], [1.172, 1.06, 0.721], [1.279, 1.004, -0.645], [2.168, 0.193, -1.225], [0.386, 1.743, -1.561], [-0.466, 0.766, -2.417], [-1.303, -0.087, -1.609], [-2.59, 0.401, -1.195], [-3.389, -0.394, -0.357], [-3.005, -1.661, 0.025], [-1.764, -2.11, -0.386], [-0.944, -1.344, -1.224], [3.674, -0.098, 3.571], [2.468, -1.455, 3.529], [2.288, -0.131, 4.736], [0.415, 1.716, 1.222], [2.698, -0.267, -0.531], [-0.253, 2.417, -1.0], [1.039, 2.384, -2.193], [0.228, 0.179, -3.02], [-1.045, 1.403, -3.134], [-2.895, 1.423, -1.477], [-4.355, 0.048, -0.031], [-3.641, -2.24, 0.629], [-1.441, -3.094, -0.134], [0.038, -1.699, -1.56]],
 "displacements": [[0.012, 0.014, 0.021], [0.03, 0.017, 0.012], [0.001, -0.035, 0.017], [-0.01, 0.006, 0.03], [0.012, -0.001, -0.01], [0.008, 0.009, -0.028], [0.002, -0.03, 0.013], [-0.007, -0.007, -0.004], [-0.025, -0.04, 0.022], [0.048, -0.021, 0.01], [-0.005, -0.013, -0.017], [0.014, -0.028, 0.011], [-0.009, -0.022, 0.011], [0.005, 0.018, 0.035], [0.009, 0.0, 0.007], [0.008, 0.016, -0.016], [-0.016, -0.024, -0.001], [-0.016, 0.001, -0.005], [0.002, 0.03, 0.033], [0.023, -0.031, 0.001], [0.01, 0.014, -0.017], [0.013, 0.011, 0.0], [-0.007, -0.01, 0.01], [-0.018, -0.008, -0.003], [0.014, 0.02, 0.001], [0.005, 0.03, 0.009], [-0.009, 0.007, -0.012], [0.006, 0.024, -0.003], [0.034, 0.025, 0.005]],
 "forces": [[-0.078, -1.332, -1.178], [-0.516, -0.006, 0.103], [-1.746, 2.555, 0.075], [1.944, -2.016, -0.894], [-0.796, 0.475, 0.419], [0.212, -0.569, 2.013], [0.102, 0.026, -0.591], [0.485, 0.337, -0.727], [1.327, 1.848, -1.637], [-3.163, 0.706, 0.686], [0.89, -0.507, 0.399], [-0.979, 1.961, -0.605], [0.888, 0.539, -0.432], [0.228, -0.137, -0.608], [0.752, -0.841, 0.423], [-0.012, -0.163, 0.315], [0.318, 1.221, 0.309], [0.012, 0.18, 0.669], [0.864, -0.771, -0.713], [-0.379, 0.306, 0.0], [-0.091, -0.065, 0.196], [-0.494, -0.454, 0.055], [-0.022, -0.031, -0.004], [0.273, -0.634, 0.621], [0.086, -0.692, 0.142], [0.731, -0.582, -0.204], [-0.547, -0.706, 0.644], [0.167, -0.511, 0.255], [-0.457, -0.139, 0.267]],
 "work": [[0.022], [0.007], [0.045], [0.029], [0.007], [0.03], [0.004], [0.001], [0.072], [0.08], [0.002], [0.038], [0.012], [0.011], [-0.005], [0.004], [0.017], [0.002], [0.022], [0.009], [0.003], [0.006], [0.0], [0.001], [0.006], [0.008], [0.004], [0.006], [0.009]]}

Sum of the work: 0.452 eV. Energy above the relaxed shape: 0.455 eV

## CS(=O)(=O)CC(=O)CO[N+](=O)[O-]

{"atoms": ["C", "S", "O", "O", "C", "C", "O", "C", "O", "N", "O", "O", "H", "H", "H", "H", "H", "H", "H"],
 "positions": [[1.557, -0.257, -2.293], [1.019, -1.485, -1.128], [0.878, -2.669, -1.817], [1.845, -1.407, 0.053], [-0.547, -0.89, -0.634], [-0.496, 0.377, 0.235], [-0.456, 1.406, -0.334], [-0.379, 0.144, 1.698], [-0.279, 1.393, 2.387], [-1.5, 2.113, 2.365], [-2.478, 1.573, 1.892], [-1.399, 3.213, 2.82], [0.879, -0.262, -3.17], [1.519, 0.725, -1.823], [2.566, -0.48, -2.536], [-1.206, -0.782, -1.524], [-1.005, -1.774, -0.039], [0.58, -0.339, 1.895], [-1.235, -0.441, 2.076]],
 "displacements": [[0.007, 0.0, 0.0], [-0.019, -0.011, -0.001], [-0.005, 0.056, -0.016], [-0.028, -0.033, 0.017], [0.045, 0.04, -0.005], [0.0, 0.035, 0.048], [0.013, -0.022, 0.002], [-0.002, -0.01, 0.013], [-0.008, 0.005, 0.017], [-0.017, -0.009, 0.01], [-0.024, 0.004, -0.012], [-0.034, 0.003, -0.007], [-0.027, 0.053, -0.005], [0.011, -0.001, 0.01], [-0.006, 0.04, 0.017], [-0.014, -0.014, -0.003], [-0.021, -0.001, 0.02], [0.018, 0.021, 0.002], [-0.028, 0.003, 0.017]],
 "forces": [[-1.308, 0.565, 0.179], [1.467, 3.746, 1.76], [-0.569, -3.576, -1.778], [-0.169, -0.07, -0.38], [-2.398, -1.725, 1.035], [0.292, -2.894, -1.053], [-0.019, 2.733, -0.432], [-0.377, 0.579, 0.86], [-0.251, -0.183, 0.097], [-0.408, 0.382, -0.308], [0.527, -0.112, 0.226], [0.143, -0.257, 0.073], [0.552, -0.177, 0.497], [-0.037, -0.085, 0.034], [0.79, -0.366, -0.363], [0.563, 0.266, 0.585], [0.859, 1.221, -0.861], [-0.16, -0.15, -0.001], [0.506, 0.102, -0.169]],
 "work": [[0.005], [0.035], [0.084], [0.0], [0.091], [0.076], [0.031], [-0.003], [-0.001], [0.0], [0.008], [0.003], [0.013], [0.0], [0.013], [0.007], [0.018], [0.003], [0.008]]}

Sum of the work: 0.391 eV. Energy above the relaxed shape: 0.390 eV